**Calculated tautomeric equilibria (isolated molecules, 298.15 K, ±0.4 to 0.9 kcal/mol)**

| tautomer A | tautomer B | ΔH (A to B) (kcal/mol) | ΔG (A to B) (kcal/mol) |
| --- | --- | --- | --- |
| Nc1ccc(C2CCC(CCl)=C2O)cc1 | Nc1ccc(C2CCC(CCl)C2=O)cc1 | -7.4 | -6.8 |
| Nc1ccc(C2=C(O)C(CCl)CC2)cc1 | Nc1ccc(C2CCC(CCl)C2=O)cc1 | -5.6 | -5.5 |
| OCC(=C(O)O)c1ccco1 | O=C(O)C(CO)c1ccco1 | -16.1 | -15.9 |
| C=C(O)NCOS(C)(=O)=O | CC(=O)NCOS(C)(=O)=O | -22.4 | -23.4 |
| CC(O)=NCOS(C)(=O)=O | CC(=O)NCOS(C)(=O)=O | -13.2 | -14.3 |
| OC=C1C=CN=CC1=S | O=Cc1ccncc1S | -10.7 | -11.5 |
| O=CC1C=CN=CC1=S | O=Cc1ccncc1S | -30.9 | -30.2 |
| Cc1cc(SCO)c(C(C)Cc2c[nH]c(Cl)n2)c(C(=O)O)c1 | Cc1cc(SCO)c(C(C)Cc2cnc(Cl)[nH]2)c(C(=O)O)c1 | 2.3 | 1.6 |
| CC(C)CC(O)=C1N=CN=N1 | CC(C)CC(=O)c1nnc[nH]1 | -17.3 | -17.7 |
| CC(C)CC(=O)c1nc[nH]n1 | CC(C)CC(=O)c1nnc[nH]1 | 0.3 | 0.2 |
| CC(C)C=C(O)c1nnc[nH]1 | CC(C)CC(=O)c1nnc[nH]1 | -9.4 | -9.3 |
| CC(C)C=C(O)C1N=CN=N1 | CC(C)CC(=O)c1nnc[nH]1 | -38.3 | -38.2 |
| [O-][N+](O)=CCCC(F)(F)F | O=[N+]([O-])CCCC(F)(F)F | -10.9 | -11.1 |
| N#Cc1ccc2[nH]c(N)nc2c1 | N#Cc1ccc2nc(N)[nH]c2c1 | -0.2 | -0.2 |
| N#Cc1ccc2[nH]c(=N)[nH]c2c1 | N#Cc1ccc2nc(N)[nH]c2c1 | -7.1 | -6.7 |